Conformers (calculated, gas phase, atoms numbered as in the SMILES, hydrogens last, machine-learned potential, ±0.1 kcal/mol):

O=C(CB(O)O)[C@@H](O)C(F)F

conformer: shape, ΔE (kcal/mol)
1: O1-C2-C3-B4 101°; C2-C3-B4-O5 -159°; C3-B4-O5-H14 2°; C3-B4-O6-H15 179°; O1-C2-C7-O8 -1°; hydrogen bond O8-H···O1 1.95 Å, 0.00
2: O1-C2-C3-B4 100°; C2-C3-B4-O5 66°; C3-B4-O5-H14 -4°; C3-B4-O6-H15 3°; O1-C2-C7-O8 -172°; hydrogen bond O5-H···O8 1.95 Å, 2.59
3: O1-C2-C3-B4 51°; C2-C3-B4-O5 150°; C3-B4-O5-H14 -4°; C3-B4-O6-H15 2°; O1-C2-C7-O8 170°; hydrogen bond O6-H···O1 2.02 Å, 3.00
4: O1-C2-C3-B4 97°; C2-C3-B4-O5 -161°; C3-B4-O5-H14 -178°; C3-B4-O6-H15 180°; O1-C2-C7-O8 -12°; hydrogen bond O8-H···O1 1.96 Å, 3.65
5: O1-C2-C3-B4 111°; C2-C3-B4-O5 148°; C3-B4-O5-H14 177°; C3-B4-O6-H15 178°; O1-C2-C7-O8 -166°, 5.65

18
O=C(CB(O)O)[C@@H](O)C(F)F conformer 1, 0.00 kcal/mol
O 0.2949 2.1313 0.4380
C 0.0532 0.9517 0.2965
C -0.8925 0.4418 -0.7425
B -0.1575 -0.1432 -2.0201
O -0.7724 -0.2664 -3.2289
O 1.1292 -0.5616 -1.9056
C 0.7929 -0.0379 1.2000
O 1.6594 0.6498 2.0518
C -0.1620 -0.8519 2.0582
F -0.7517 -1.8341 1.3216
F -1.1582 -0.0679 2.5427
H -1.5528 1.2621 -1.0226
H -1.5019 -0.3640 -0.3266
H -1.6736 0.0538 -3.2459
H 1.4740 -0.9085 -2.7320
H 1.3423 -0.7363 0.5631
H 1.5197 1.5881 1.8543
H 0.3572 -1.3067 2.8982

18
O=C(CB(O)O)[C@@H](O)C(F)F conformer 2, 2.59 kcal/mol
O -0.9831 -1.6128 -1.0559
C -0.8177 -0.5886 -0.4309
C -1.1446 -0.4382 1.0184
B 0.1484 -0.5537 1.9674
O 1.1366 0.3635 1.9388
O 0.2829 -1.5710 2.8588
C -0.2594 0.6119 -1.1977
O 0.0514 1.6770 -0.3247
C 0.9591 0.1883 -1.9950
F 1.9546 -0.1846 -1.1626
F 1.4059 1.2746 -2.6896
H -1.5772 0.5498 1.1880
H -1.8799 -1.2033 1.2591
H 0.9867 1.0250 1.2546
H -0.4287 -2.2078 2.8198
H -1.0311 0.9062 -1.9161
H 0.4476 2.3836 -0.8431
H 0.7486 -0.6197 -2.6894

18
O=C(CB(O)O)[C@@H](O)C(F)F conformer 3, 3.00 kcal/mol
O -0.4995 0.4288 1.8088
C -0.0099 0.5629 0.7022
C 1.3321 0.0242 0.3404
B 1.4814 -1.5220 0.7337
O 2.2857 -2.3598 0.0274
O 0.8518 -2.0357 1.8108
C -0.8673 1.2590 -0.3503
O -0.1195 1.5559 -1.4977
C -2.0366 0.3433 -0.6721
F -1.5839 -0.8319 -1.1690
F -2.7854 0.9276 -1.6470
H 1.5718 0.2365 -0.6973
H 2.0594 0.5504 0.9679
H 2.6813 -1.9489 -0.7398
H 0.3069 -1.3688 2.2443
H -1.2780 2.1569 0.1206
H -0.7228 1.8773 -2.1735
H -2.6676 0.1443 0.1907

18
O=C(CB(O)O)[C@@H](O)C(F)F conformer 4, 3.65 kcal/mol
O 0.8909 0.9288 -1.7218
C 0.5592 0.3812 -0.6900
C 0.3536 1.1243 0.5871
B -1.1671 1.4757 0.8479
O -1.4235 2.4695 1.7405
O -2.1159 0.7540 0.1864
C 0.2827 -1.1247 -0.7502
O 0.1995 -1.5379 -2.0817
C 1.3902 -1.9327 -0.0892
F 1.0540 -3.2398 -0.1042
F 1.5385 -1.5789 1.2187
H 0.6922 0.5260 1.4345
H 0.9351 2.0441 0.5615
H -2.3492 2.6483 1.9101
H -3.0269 0.9878 0.3679
H -0.6499 -1.3364 -0.2213
H 0.4884 -0.7736 -2.6020
H 2.3482 -1.8156 -0.5942

OCC[C@@H]1CC[C@@H](CC[C@@H]2C[C@@H]3[C@H]2[C@@H](Cl)CC[C@H]3NO)OC1

1: H23-O1-C2-C3 -66°; O1-C2-C3-C4 -73°; C2-C3-C4-C5 -173°; C6-C7-C8-C9 -64°; C7-C8-C9-C10 -176°, 0.00
2: H23-O1-C2-C3 -60°; O1-C2-C3-C4 -175°; C2-C3-C4-C5 64°; C6-C7-C8-C9 178°; C7-C8-C9-C10 56°, 0.46
3: H23-O1-C2-C3 63°; O1-C2-C3-C4 69°; C2-C3-C4-C5 62°; C6-C7-C8-C9 -61°; C7-C8-C9-C10 -172°, 2.07
4: H23-O1-C2-C3 174°; O1-C2-C3-C4 62°; C2-C3-C4-C5 47°; C6-C7-C8-C9 -172°; C7-C8-C9-C10 -100°, 2.43
5: H23-O1-C2-C3 -177°; O1-C2-C3-C4 -175°; C2-C3-C4-C5 -64°; C6-C7-C8-C9 54°; C7-C8-C9-C10 70°, 2.48

OCC[C@@H]1CC[C@@H](CC[C@@H]2C[C@@H]3[C@H]2[C@H](Cl)CC[C@H]3NO)OC1

1: H23-O1-C2-C3 180°; O1-C2-C3-C4 58°; C2-C3-C4-C5 -178°; C6-C7-C8-C9 -57°; C7-C8-C9-C10 -59°, 0.00
2: H23-O1-C2-C3 179°; O1-C2-C3-C4 59°; C2-C3-C4-C5 177°; C6-C7-C8-C9 -76°; C7-C8-C9-C10 -178°, 6.50
3: H23-O1-C2-C3 57°; O1-C2-C3-C4 180°; C2-C3-C4-C5 -60°; C6-C7-C8-C9 -173°; C7-C8-C9-C10 -174°, 7.48
4: H23-O1-C2-C3 67°; O1-C2-C3-C4 66°; C2-C3-C4-C5 48°; C6-C7-C8-C9 175°; C7-C8-C9-C10 56°, 7.57
5: H23-O1-C2-C3 -64°; O1-C2-C3-C4 -57°; C2-C3-C4-C5 -58°; C6-C7-C8-C9 180°; C7-C8-C9-C10 65°, 9.10

COCOCc1cn[nH]c1

1: C1-O2-C3-O4 -65°; O2-C3-O4-C5 -62°; C3-O4-C5-C6 -63°; O4-C5-C6-C7 -69°, 0.00
2: C1-O2-C3-O4 -64°; O2-C3-O4-C5 -66°; C3-O4-C5-C6 93°; O4-C5-C6-C7 79°, 0.76
3: C1-O2-C3-O4 66°; O2-C3-O4-C5 66°; C3-O4-C5-C6 -96°; O4-C5-C6-C7 91°, 0.80
4: C1-O2-C3-O4 -65°; O2-C3-O4-C5 -66°; C3-O4-C5-C6 -177°; O4-C5-C6-C7 70°, 0.89
5: C1-O2-C3-O4 177°; O2-C3-O4-C5 -62°; C3-O4-C5-C6 -58°; O4-C5-C6-C7 -67°, 2.65